# Calculated effects of one substituent (gas phase, 298.15 K, machine-learned potential, ±2 kJ/mol)

## Addition of hydrogen cyanide to the carbonyl group with C#N

substituent,molecule,product,reaction enthalpy (kJ/mol)
4-methylphenyl,Cc1ccc(CC(=O)CC2CCC2)cc1,Cc1ccc(CC(O)(C#N)CC2CCC2)cc1,-51
hydroxy,O=C(CO)CC1CCC1,N#CC(O)(CO)CC1CCC1,-46
methoxy,COCC(=O)CC1CCC1,COCC(O)(C#N)CC1CCC1,-56
difluoromethyl,O=C(CC(F)F)CC1CCC1,N#CC(O)(CC(F)F)CC1CCC1,-42
H,CC(=O)CC1CCC1,CC(O)(C#N)CC1CCC1,-43
carbamoyl,NC(=O)CC(=O)CC1CCC1,N#CC(O)(CC(N)=O)CC1CCC1,-53

## Bond dissociation enthalpy

substituent,molecule,product,bond dissociation enthalpy (kJ/mol)
H,CC(C(=O)O)c1ccc([N+](=O)[O-])cc1,[CH3] + O=C(O)[CH]c1ccc([N+](=O)[O-])cc1,310
ethynyl,C#CCC(C(=O)O)c1ccc([N+](=O)[O-])cc1,C#C[CH2] + O=C(O)[CH]c1ccc([N+](=O)[O-])cc1,261
cyclopropyl,O=C(O)C(CC1CC1)c1ccc([N+](=O)[O-])cc1,O=C(O)[CH]c1ccc([N+](=O)[O-])cc1 + [CH2]C1CC1,300
allyl,C=CCCC(C(=O)O)c1ccc([N+](=O)[O-])cc1,[CH2]CC=C + O=C(O)[CH]c1ccc([N+](=O)[O-])cc1,314
carboxymethyl,O=C(O)CCC(C(=O)O)c1ccc([N+](=O)[O-])cc1,[CH2]CC(=O)O + O=C(O)[CH]c1ccc([N+](=O)[O-])cc1,309
difluoromethyl,O=C(O)C(CC(F)F)c1ccc([N+](=O)[O-])cc1,O=C(O)[CH]c1ccc([N+](=O)[O-])cc1 + [CH2]C(F)F,316

## Proton affinity

substituent,molecule,product,proton affinity (kJ/mol)
carboxy,N#CC(C[N+](=O)[O-])C(=O)O,[NH+]#CC(C[N+](=O)[O-])C(=O)O,768
methyl,CC(C#N)C[N+](=O)[O-],CC(C#[NH+])C[N+](=O)[O-],781
bromo,N#CC(Br)C[N+](=O)[O-],[NH+]#CC(Br)C[N+](=O)[O-],755
dimethylamino,CN(C)C(C#N)C[N+](=O)[O-],CN(C)C(C#[NH+])C[N+](=O)[O-],783
acetoxy,CC(=O)OC(C#N)C[N+](=O)[O-],CC(=O)OC(C#[NH+])C[N+](=O)[O-],771
hydroxy,N#CC(O)C[N+](=O)[O-],[NH+]#CC(O)C[N+](=O)[O-],756
H,N#CCC[N+](=O)[O-],[NH+]#CCC[N+](=O)[O-],772